# Conformers, calculated (gas phase, atoms numbered as in the SMILES, hydrogens last, from a machine-learned potential, ±0.1 kcal/mol)

## COc1ccc(/N=C\C=C\NC(C)=O)cc1

| conformer | shape | ΔE (kcal/mol) |
| --- | --- | --- |
| 1 | C1-O2-C3-C4 -179°; C5-C6-N7-C8 -63°; N7-C8-C9-C10 180°; C9-C10-N11-C12 -179°; C10-N11-C12-C13 179° | 0.00 |
| 2 | C1-O2-C3-C4 -2°; C5-C6-N7-C8 -82°; N7-C8-C9-C10 -179°; C9-C10-N11-C12 -179°; C10-N11-C12-C13 178° | 0.19 |
| 3 | C1-O2-C3-C4 2°; C5-C6-N7-C8 95°; N7-C8-C9-C10 -180°; C9-C10-N11-C12 -180°; C10-N11-C12-C13 -179° | 0.22 |
| 4 | C1-O2-C3-C4 179°; C5-C6-N7-C8 121°; N7-C8-C9-C10 180°; C9-C10-N11-C12 -179°; C10-N11-C12-C13 0° | 1.37 |
| 5 | C1-O2-C3-C4 2°; C5-C6-N7-C8 95°; N7-C8-C9-C10 -180°; C9-C10-N11-C12 -180°; C10-N11-C12-C13 0° | 1.59 |

## COc1ccc(/N=C/C=C\S(C)(=O)=O)cc1

| conformer | shape | ΔE (kcal/mol) |
| --- | --- | --- |
| 1 | C1-O2-C3-C4 0°; C5-C6-N7-C8 32°; N7-C8-C9-C10 179°; C9-C10-S11-C12 98° | 0.00 |
| 2 | C1-O2-C3-C4 180°; C5-C6-N7-C8 27°; N7-C8-C9-C10 179°; C9-C10-S11-C12 99° | 0.02 |
| 3 | C1-O2-C3-C4 -179°; C5-C6-N7-C8 -27°; N7-C8-C9-C10 -177°; C9-C10-S11-C12 113° | 0.25 |
| 4 | C1-O2-C3-C4 1°; C5-C6-N7-C8 -158°; N7-C8-C9-C10 174°; C9-C10-S11-C12 -103° | 0.25 |
| 5 | C1-O2-C3-C4 -179°; C5-C6-N7-C8 -152°; N7-C8-C9-C10 176°; C9-C10-S11-C12 -113° | 0.30 |

## COc1ccc(/N=C\C=C/S(C)(=O)=O)cc1

| conformer | shape | ΔE (kcal/mol) |
| --- | --- | --- |
| 1 | C1-O2-C3-C4 179°; C5-C6-N7-C8 132°; N7-C8-C9-C10 169°; C9-C10-S11-C12 102° | 0.00 |
| 2 | C1-O2-C3-C4 0°; C5-C6-N7-C8 131°; N7-C8-C9-C10 172°; C9-C10-S11-C12 97° | 0.18 |
| 3 | C1-O2-C3-C4 179°; C5-C6-N7-C8 56°; N7-C8-C9-C10 -170°; C9-C10-S11-C12 106° | 0.41 |